Conformers (calculated, isolated molecules, atoms numbered as in the SMILES, hydrogens last, ±0.1 kcal/mol):

CS[C@H]1CC[C@H](Cl)C[C@@H]1S

conformer	shape	energy above the lowest (kcal/mol)
1	C1-S2-C3-C4 -69°; C8-C9-S10-H23 -166°; S2 on C3 equatorial; Cl7 on C6 equatorial; S10 on C9 equatorial	0.00
2	C1-S2-C3-C4 79°; C8-C9-S10-H23 -174°; S2 on C3 equatorial; Cl7 on C6 equatorial; S10 on C9 equatorial	0.31
3	C1-S2-C3-C4 -76°; C8-C9-S10-H23 41°; S2 on C3 equatorial; Cl7 on C6 equatorial; S10 on C9 equatorial	0.73
4	C1-S2-C3-C4 139°; C8-C9-S10-H23 -46°; S2 on C3 equatorial; Cl7 on C6 equatorial; S10 on C9 equatorial	1.14
5	C1-S2-C3-C4 -78°; C8-C9-S10-H23 -73°; S2 on C3 equatorial; Cl7 on C6 equatorial; S10 on C9 equatorial	1.94

CS[C@H]1CC[C@@H](Cl)C[C@H]1S

conformer	shape	energy above the lowest (kcal/mol)
1	C1-S2-C3-C4 91°; C8-C9-S10-H23 73°; S2 on C3 axial; Cl7 on C6 equatorial; S10 on C9 equatorial	0.00
2	C1-S2-C3-C4 78°; C8-C9-S10-H23 -78°; S2 on C3 axial; Cl7 on C6 equatorial; S10 on C9 equatorial	1.15
3	C1-S2-C3-C4 173°; C8-C9-S10-H23 -174°; S2 on C3 equatorial; Cl7 on C6 axial; S10 on C9 axial	2.85
4	C1-S2-C3-C4 81°; C8-C9-S10-H23 -157°; S2 on C3 equatorial; Cl7 on C6 axial; S10 on C9 axial	2.95
5	C1-S2-C3-C4 -34°; C8-C9-S10-H23 -159°; S2 on C3 equatorial; Cl7 on C6 axial; S10 on C9 axial	3.14

COCCCCl

conformer	shape	energy above the lowest (kcal/mol)
1	C1-O2-C3-C4 -178°; O2-C3-C4-C5 61°; C3-C4-C5-Cl6 67°	0.00
2	C1-O2-C3-C4 -179°; O2-C3-C4-C5 -61°; C3-C4-C5-Cl6 -177°	0.73
3	C1-O2-C3-C4 -179°; O2-C3-C4-C5 -174°; C3-C4-C5-Cl6 -65°	1.28
4	C1-O2-C3-C4 82°; O2-C3-C4-C5 60°; C3-C4-C5-Cl6 68°	1.77
5	C1-O2-C3-C4 -180°; O2-C3-C4-C5 -180°; C3-C4-C5-Cl6 -180°	1.93

O=C(O)[C@H]1C[C@H](C(F)(F)F)CCN1

conformer	shape	energy above the lowest (kcal/mol)
1	O1-C2-O3-H14 -175°; O1-C2-C4-C5 25°; C5-C6-C7-F8 -62°; C2 on C4 axial; C7 on C6 equatorial; hydrogen bond O3-H···N13 1.96 Å	0.00
2	O1-C2-O3-H14 1°; O1-C2-C4-C5 15°; C5-C6-C7-F8 59°; C2 on C4 axial; C7 on C6 equatorial	0.38
3	O1-C2-O3-H14 1°; O1-C2-C4-C5 -106°; C5-C6-C7-F8 179°; C2 on C4 axial; C7 on C6 equatorial	2.75
4	O1-C2-O3-H14 -2°; O1-C2-C4-C5 -18°; C5-C6-C7-F8 -62°; C2 on C4 axial; C7 on C6 equatorial	2.93
5	O1-C2-O3-H14 1°; O1-C2-C4-C5 -93°; C5-C6-C7-F8 -62°; C2 on C4 equatorial; C7 on C6 axial	2.93

FCNCS

conformer	shape	energy above the lowest (kcal/mol)
1	F1-C2-N3-C4 -64°; C2-N3-C4-S5 86°; N3-C4-S5-H11 -62°	0.00
2	F1-C2-N3-C4 -61°; C2-N3-C4-S5 -178°; N3-C4-S5-H11 61°	0.77
3	F1-C2-N3-C4 61°; C2-N3-C4-S5 72°; N3-C4-S5-H11 62°	0.95
4	F1-C2-N3-C4 -58°; C2-N3-C4-S5 -67°; N3-C4-S5-H11 91°	1.69
5	F1-C2-N3-C4 62°; C2-N3-C4-S5 176°; N3-C4-S5-H11 89°	2.07

C/C(=C/N(C)C)CO

conformer	shape	energy above the lowest (kcal/mol)
1	C2-C3-N4-C5 -120°; C1-C2-C7-O8 -171°; C2-C7-O8-H21 -14°	0.00
2	C2-C3-N4-C5 -155°; C1-C2-C7-O8 -52°; C2-C7-O8-H21 -65°	2.37
3	C2-C3-N4-C5 161°; C1-C2-C7-O8 -74°; C2-C7-O8-H21 172°	2.88
4	C2-C3-N4-C5 -76°; C1-C2-C7-O8 41°; C2-C7-O8-H21 180°	3.28
5	C2-C3-N4-C5 -6°; C1-C2-C7-O8 -72°; C2-C7-O8-H21 -49°	4.15